# Geometry, computed (isolated molecules, Å, at the energy minimum)

22
C6H10O4S2
O 0.164 3.726 0.596
S 2.414 -0.859 1.159
O -1.184 1.982 0.975
O -0.656 -1.251 -2.532
S 2.154 -1.239 -0.823
C 1.183 1.599 0.721
H -0.696 4.166 0.607
O -0.409 -2.004 -0.426
H -2.897 -1.528 -0.315
H 1.121 -3.251 -0.044
H 1.331 1.367 -0.338
H -2.130 0.054 -0.224
C 0.870 -2.508 -0.793
C 1.068 0.309 1.511
H 1.146 0.495 2.583
C -0.075 2.418 0.795
H 0.118 -0.182 1.322
H 2.034 2.197 1.039
C -2.359 -0.779 -0.890
H -2.961 -0.429 -1.721
H 0.842 -2.935 -1.794
C -1.079 -1.349 -1.411

Structure: CC(=O)OCSSCCC(=O)O